Calculated positions (Å), relaxed molecules. Atoms in the order of the SMILES, hydrogens last

CC[C@@H](Cl)C(=O)OC:

C3 [C@@H]: H14, Cl4, C5 clockwise seen from C2

atom x y z
C1 1.96 -0.67 -0.99
C2 1.79 -0.25 0.47
C3 0.37 -0.47 0.94
Cl4 0.23 -0.13 2.70
C5 -0.62 0.44 0.26
O6 -0.35 1.53 -0.19
O7 -1.83 -0.11 0.21
C8 -2.84 0.73 -0.36
H9 1.33 -0.07 -1.64
H10 2.99 -0.53 -1.31
H11 1.70 -1.72 -1.13
H12 2.04 0.80 0.60
H13 2.46 -0.83 1.11
H14 0.06 -1.51 0.82
H15 -2.59 0.97 -1.39
H16 -2.93 1.66 0.21
H17 -3.76 0.16 -0.31

CC(=O)NBCC#N:

atom x y z
C1 -1.82 -0.46 -1.57
C2 -0.41 -0.97 -1.39
O3 0.09 -1.79 -2.11
N4 0.34 -0.43 -0.33
B5 -0.04 0.53 0.62
C6 0.98 0.99 1.74
C7 2.27 0.33 1.65
N8 3.27 -0.25 1.51
H9 -1.82 0.61 -1.75
H10 -2.25 -0.98 -2.41
H11 -2.41 -0.64 -0.67
H12 1.27 -0.83 -0.30
H13 -1.13 1.01 0.60
H14 0.55 0.81 2.73
H15 1.13 2.07 1.68